Calculated vibrations (gas phase, harmonic)

**N#Cc1ccc(C[C@@H](O)CN)cc1, C10H12N2O**

Harmonic vibrations (cm^-1): 39, 46, 86, 114, 140, 165, 233, 261, 278, 305, 383, 409, 410, 445, 508, 549, 550, 581, 630, 657, 696, 762, 815, 834, 854, 861, 903, 918, 974, 982, 994, 1038, 1043, 1088, 1110, 1137, 1184, 1200, 1219, 1233, 1239, 1290, 1318, 1325, 1348, 1378, 1388, 1407, 1444, 1464, 1482, 1503, 1548, 1610, 1660, 1662, 2279, 2966, 3004, 3050, 3096, 3098, 3178, 3202, 3208, 3218, 3518, 3608, 3727
Zero-point energy: 129.9 kcal/mol
Entropy at 298.15 K (vibrations below 60 cm^-1 counted as 60): 459.5 J/(mol K)
Rotational constants (GHz): 1.776, 0.376, 0.372

**NC[C@@H](Br)CC(F)(F)F, C4H7BrF3N**

Harmonic vibrations (cm^-1): 29, 81, 132, 156, 200, 233, 250, 306, 370, 387, 533, 543, 587, 625, 712, 839, 852, 882, 936, 997, 1071, 1135, 1148, 1181, 1191, 1250, 1286, 1298, 1346, 1380, 1417, 1432, 1476, 1509, 1657, 3017, 3092, 3094, 3127, 3154, 3517, 3607
Zero-point energy: 74.4 kcal/mol
Entropy at 298.15 K (vibrations below 60 cm^-1 counted as 60): 414.7 J/(mol K)
Rotational constants (GHz): 1.904, 0.580, 0.504

**NC[C@@H](Br)C[C@@H]1CO1, C5H10BrNO**

Harmonic vibrations (cm^-1): 74, 102, 140, 175, 203, 263, 316, 346, 393, 429, 578, 647, 779, 820, 858, 880, 918, 962, 990, 1072, 1101, 1113, 1140, 1162, 1168, 1189, 1223, 1268, 1290, 1336, 1366, 1388, 1402, 1456, 1473, 1498, 1536, 1658, 3042, 3065, 3092, 3094, 3113, 3119, 3148, 3209, 3507, 3603
Zero-point energy: 95.4 kcal/mol
Entropy at 298.15 K (vibrations below 60 cm^-1 counted as 60): 396.6 J/(mol K)
Rotational constants (GHz): 2.046, 0.846, 0.664

**NC[C@@H](Br)CCCO, C5H12BrNO**

Harmonic vibrations (cm^-1): 41, 61, 120, 156, 181, 213, 264, 287, 291, 352, 403, 473, 542, 569, 758, 864, 878, 890, 961, 988, 1027, 1074, 1102, 1127, 1134, 1158, 1184, 1198, 1285, 1303, 1334, 1375, 1389, 1400, 1403, 1409, 1425, 1471, 1485, 1488, 1526, 1668, 3026, 3031, 3035, 3039, 3075, 3082, 3086, 3104, 3109, 3502, 3588, 3843
Zero-point energy: 109.8 kcal/mol
Entropy at 298.15 K (vibrations below 60 cm^-1 counted as 60): 421.4 J/(mol K)
Rotational constants (GHz): 1.736, 0.841, 0.657

**NC[C@@H](Br)CCF, C4H9BrFN**

Harmonic vibrations (cm^-1): 54, 94, 150, 185, 198, 283, 332, 358, 462, 524, 556, 829, 866, 911, 927, 1030, 1065, 1102, 1120, 1140, 1168, 1213, 1269, 1302, 1324, 1391, 1403, 1409, 1429, 1464, 1486, 1523, 1670, 3030, 3036, 3070, 3082, 3088, 3112, 3128, 3500, 3585
Zero-point energy: 84.2 kcal/mol
Entropy at 298.15 K (vibrations below 60 cm^-1 counted as 60): 388.9 J/(mol K)
Rotational constants (GHz): 2.021, 1.154, 0.833

**NC[C@@H](Br)CCc1ccccc1, C10H14BrN**

Harmonic vibrations (cm^-1): 27, 43, 53, 122, 139, 174, 199, 263, 289, 327, 362, 411, 431, 476, 505, 546, 586, 629, 712, 763, 777, 843, 861, 871, 922, 934, 974, 989, 1005, 1012, 1019, 1050, 1062, 1097, 1111, 1142, 1167, 1173, 1183, 1199, 1223, 1238, 1261, 1316, 1332, 1347, 1360, 1377, 1399, 1438, 1474, 1487, 1497, 1504, 1533, 1632, 1654, 1656, 2988, 3017, 3050, 3055, 3076, 3102, 3118, 3163, 3174, 3186, 3195, 3208, 3506, 3595
Zero-point energy: 139.5 kcal/mol
Entropy at 298.15 K (vibrations below 60 cm^-1 counted as 60): 464.2 J/(mol K)
Rotational constants (GHz): 1.144, 0.367, 0.348